A distorted molecule: calculated positions (bohr), relaxed positions (bohr), forces (hartree/bohr, ±0.00018) and work on the way back, half of force times distance (hartree); atoms in the order of the SMILES, hydrogens last

## C=C[C@H](O/C=C\F)c1ccc(OC)cc1

{"atoms": ["C", "C", "C", "O", "C", "C", "F", "C", "C", "C", "C", "O", "C", "C", "C", "H", "H", "H", "H", "H", "H", "H", "H", "H", "H", "H", "H", "H"],
 "positions": [[1.043, 2.196, 6.879], [-0.14, 0.72, 5.541], [0.783, -0.829, 3.472], [3.367, -0.549, 3.198], [4.755, -2.011, 1.758], [7.348, -2.343, 1.825], [8.705, -1.191, 3.514], [-0.311, -0.116, 0.764], [-1.861, -1.746, -0.283], [-2.963, -1.283, -2.798], [-2.504, 1.118, -3.941], [-3.572, 1.997, -6.142], [-5.069, 0.297, -7.359], [-0.874, 2.889, -2.63], [0.077, 2.16, -0.335], [3.327, 2.363, 6.644], [0.169, 3.398, 8.315], [-2.366, 0.656, 5.577], [0.392, -2.987, 3.913], [3.584, -3.089, 0.388], [8.324, -3.586, 0.558], [-2.271, -3.656, 0.36], [-4.147, -2.596, -3.664], [-3.957, -1.507, -7.845], [-6.668, -0.144, -6.258], [-5.529, 1.342, -9.086], [-0.62, 4.755, -3.425], [1.441, 3.482, 0.789]],
 "relaxed_positions": [[1.088, 2.248, 6.945], [-0.263, 0.767, 5.428], [0.809, -0.833, 3.351], [3.485, -0.502, 3.355], [4.743, -2.065, 1.765], [7.238, -2.328, 1.853], [8.654, -1.084, 3.548], [-0.336, -0.161, 0.824], [-1.905, -1.831, -0.439], [-3.005, -1.201, -2.756], [-2.493, 1.144, -3.821], [-3.442, 1.962, -6.059], [-5.062, 0.289, -7.37], [-0.897, 2.841, -2.566], [0.155, 2.196, -0.27], [3.116, 2.365, 6.778], [0.167, 3.362, 8.387], [-2.3, 0.666, 5.609], [0.383, -2.823, 3.75], [3.679, -3.085, 0.348], [8.292, -3.522, 0.584], [-2.295, -3.667, 0.376], [-4.22, -2.547, -3.688], [-4.085, -1.459, -7.863], [-6.738, -0.155, -6.252], [-5.62, 1.265, -9.082], [-0.527, 4.651, -3.435], [1.382, 3.513, 0.7]],
 "forces": [[0.1375, 0.1037, 0.0885], [-0.1395, -0.0753, -0.0814], [-0.0013, -0.0516, -0.0522], [0.0377, 0.0393, 0.0462], [0.0237, -0.0458, -0.0376], [-0.0775, -0.0024, -0.013], [0.0249, 0.0178, 0.0233], [0.0058, -0.0179, 0.079], [-0.0578, -0.0521, -0.0904], [0.0336, 0.0541, 0.0281], [0.0086, 0.0014, 0.0258], [0.0378, 0.0107, 0.0418], [0.0192, -0.0248, -0.0471], [-0.0275, -0.0245, -0.015], [0.0554, 0.0717, 0.0178], [-0.0612, -0.0039, 0.0082], [0.0048, -0.0056, -0.0065], [0.0446, -0.0007, 0.0048], [-0.0002, 0.0397, -0.0121], [0.0188, 0.0036, 0.0034], [0.0011, -0.0013, -0.003], [0.0036, 0.0065, 0.0104], [-0.0158, -0.021, -0.0095], [-0.0184, 0.0235, 0.0047], [-0.0239, -0.0089, 0.0098], [-0.0085, -0.0139, 0.0004], [0.003, -0.0023, 0.001], [-0.0285, -0.0201, -0.0255]],
 "work": [[0.0087], [0.0114], [0.0032], [0.0068], [0.001], [0.0041], [0.0007], [0.0027], [0.0105], [0.0021], [0.0016], [0.004], [0.0004], [0.0004], [0.004], [0.007], [-0.0001], [0.0015], [0.0042], [0.0008], [-0.0001], [0.0], [0.0002], [0.0017], [0.0009], [0.0009], [0.0003], [0.0017]]}

Sum of the work: 0.0807 hartree. Energy above the relaxed shape: 0.0821 hartree